Computed reaction thermochemistry (isolated molecules, 298.15 K, machine-learned potential, ±1.7 kJ/mol)

| reaction | heat of reaction (kJ/mol) |
| --- | --- |
| OC(Cl)Br + ammonia, N ⇌ NC(O)Cl + hydrogen bromide, Br | -24.4 |
| OC(Cl)Br + water, O ⇌ OC(O)Br + hydrogen chloride, Cl | -13.6 |
| OC(Cl)Br + hydrogen chloride, Cl ⇌ OC(Cl)Cl + hydrogen bromide, Br | 3.6 |
| OC(Cl)Br ⇌ O=C(Cl)Br + hydrogen, [H][H] | 51.1 |